Bond strengths of CC(F)S, computed (gas phase, 298.15 K, ±0.4 kcal/mol)

| bond | radicals formed | bond dissociation enthalpy (kcal/mol) |
| --- | --- | --- |
| C-C | [CH3] + F[CH]S | 89.5 |
| C-F | C[CH]S + [F] | 108.3 |
| C-S | C[CH]F + [SH] | 74.9 |
| C-H | [CH2]C(F)S + [H] | 102.1 |
| C-H | C[C](F)S + [H] | 95.7 |
| S-H | CC(F)[S] + [H] | 87.8 |